Enthalpies of homolysis (computed, gas phase, 298.15 K, from a machine-learned potential, ±0.5 kcal/mol):

C=CCCC(=O)C(O)F

bond: radicals formed, enthalpy of homolysis (kcal/mol)
- C-C: vinyl radical ([CH]=C) + [CH2]CC(=O)C(O)F, 100.4
- C-C: allyl radical ([CH2]C=C) + [CH2]C(=O)C(O)F, 69.0
- C-C: [CH2]CC=C + O=[C]C(O)F, 88.6
- C-C: C=CCC[C]=O + O[CH]F, 83.0
- C-O: C=CCCC(=O)[CH]F + hydroxyl radical ([OH]), 95.4
- C-F: C=CCCC(=O)[CH]O + fluorine atom ([F]), 99.5
- C-H: [CH]=CCCC(=O)C(O)F + hydrogen atom ([H]), 111.8
- C-H: C=[C]CCC(=O)C(O)F + hydrogen atom ([H]), 108.1
- C-H: C=C[CH]CC(=O)C(O)F + hydrogen atom ([H]), 85.7
- C-H: C=CC[CH]C(=O)C(O)F + hydrogen atom ([H]), 91.4
- C-H: C=CCCC(=O)[C](O)F + hydrogen atom ([H]), 85.8
- O-H: C=CCCC(=O)C([O])F + hydrogen atom ([H]), 104.5

CC#CC(O)C(=O)CS

- C-C: methyl radical ([CH3]) + [C]#CC(O)C(=O)CS, 126.1
- C-C: [C]#CC + O=C([CH]O)CS, 103.0
- C-O: CC#C[CH]C(=O)CS + hydroxyl radical ([OH]), 77.3
- C-C: CC#C[CH]O + O=[C]CS, 69.3
- C-C: CC#CC(O)[C]=O + [CH2]S, 80.3
- C-S: [CH2]C(=O)C(O)C#CC + sulfanyl radical ([SH]), 67.9
- C-H: [CH2]C#CC(O)C(=O)CS + hydrogen atom ([H]), 91.3
- C-H: CC#C[C](O)C(=O)CS + hydrogen atom ([H]), 71.5
- O-H: CC#CC([O])C(=O)CS + hydrogen atom ([H]), 109.0
- C-H: CC#CC(O)C(=O)[CH]S + hydrogen atom ([H]), 81.5
- S-H: CC#CC(O)C(=O)C[S] + hydrogen atom ([H]), 87.8